**Computed reaction energies (gas phase, 298.15 K, ±0.6 kcal/mol)**

{"reaction": "C=C + CC12CNCC1SC2 → C=CC12CNCC1SC2 + C", "type": "reverse of the exchange of groups with methane", "heat_of_reaction_kcal_per_mol": -4.2, "delta_g_kcal_per_mol": -3.4}
{"reaction": "CC(O)C12CNCC1SC2 → C=CC12CNCC1SC2 + O", "type": "reverse of the addition of water to the C=C bond", "heat_of_reaction_kcal_per_mol": 12.8, "delta_g_kcal_per_mol": 1.3}
{"reaction": "CCC12CNCC1SC2 → C=CC12CNCC1SC2 + [H][H]", "type": "reverse of the hydrogenation of the C=C bond", "heat_of_reaction_kcal_per_mol": 29.8, "delta_g_kcal_per_mol": 20.7}
{"reaction": "CC(Cl)C12CNCC1SC2 → C=CC12CNCC1SC2 + Cl", "type": "reverse of the addition of hydrogen chloride to the C=C bond", "heat_of_reaction_kcal_per_mol": 18.5, "delta_g_kcal_per_mol": 7.3}
{"reaction": "BrCC(Br)C12CNCC1SC2 → C=CC12CNCC1SC2 + BrBr", "type": "reverse of the addition of bromine to the C=C bond", "heat_of_reaction_kcal_per_mol": 28.6, "delta_g_kcal_per_mol": 16.9}
{"reaction": "C=CC12CNCC1(Cl)SC2 + Cl → C=CC12CNCC1SC2 + ClCl", "type": "reverse of the chlorination of a saturated carbon", "heat_of_reaction_kcal_per_mol": 30.9, "delta_g_kcal_per_mol": 30.1}
{"reaction": "C=CC12CNCC1S(=O)C2 + O → C=CC12CNCC1SC2 + OO", "type": "reverse of the oxidation of the sulfur atom with hydrogen peroxide", "heat_of_reaction_kcal_per_mol": 53.0, "delta_g_kcal_per_mol": 51.7}
{"reaction": "C=CC12CNCC1SC2Cl + Cl → C=CC12CNCC1SC2 + ClCl", "type": "reverse of the chlorination of a saturated carbon", "heat_of_reaction_kcal_per_mol": 30.5, "delta_g_kcal_per_mol": 29.7}